Computed reaction thermochemistry (isolated molecules, 298.15 K, machine-learned potential, ±0.6 kcal/mol)

reaction,type,heat of reaction (kcal/mol)
O=C1CCC(CO)CC1Br → O=CC1CCC(=O)C(Br)C1 + hydrogen ([H][H]),loss of hydrogen from the alcohol,17.7
O=C1CCC(CO)CC1Br + hydrogen cyanide (C#N) → N#CC1(O)CCC(CO)CC1Br,addition of hydrogen cyanide to the carbonyl group,-14.1
O=C1CCC(CO)CC1Br → C=C1CCC(=O)C(Br)C1 + water (O),loss of water,7.7
O=C1CCC(CO)CC1Br + chlorine (ClCl) → O=C1CCC(C(O)Cl)CC1Br + hydrogen chloride (Cl),chlorination of a saturated carbon,-34.1